**Calculated enthalpies of isomers (isolated molecules, 298.15 K)**

C11H9NO4S (±3 kJ/mol)

isomer,enthalpy above the lowest of these (kJ/mol)
C[S@@](=O)c1ccc(-c2ccc([N+](=O)[O-])cc2)o1,440.2
O=[N+]([O-])CS(=O)(=O)c1cccc2ccccc12,350.0
CS(=O)(=O)c1ccc2cccc([N+](=O)[O-])c2c1,323.2
CS(=O)(=O)c1cccc2ccc([N+](=O)[O-])cc12,313.7
CS(=O)(=O)C(=O)CC(=O)c1ccc(C#N)cc1,142.6
COC(=O)c1scc2nccc(OC(C)=O)c12,37.2
CS(=O)(=O)c1ccc2ccc(C(=O)O)cc2n1,5.9
CS(=O)(=O)c1ccc2ccc(C(=O)O)nc2c1,0.0

C5H13NO3 (±0.8 kJ/mol)

isomer,enthalpy above the lowest of these (kJ/mol)
NC[C@@H](O)[C@@H](O)CCO,7.6
NC[C@@H](O)[C@H](O)CCO,0.0

C8H7BrO2 (±0.9 kJ/mol)

isomer,enthalpy above the lowest of these (kJ/mol)
Br[C@@H]1O[C@@H]1Oc1ccccc1,5.8
Br[C@@H]1O[C@H]1Oc1ccccc1,0.0

C8H13F2NO (±0.9 kJ/mol)

isomer,enthalpy above the lowest of these (kJ/mol)
CO/C(CC(F)F)=N\CC1CC1,19.6
CO/C(CC(F)F)=N/CC1CC1,0.0

C9H10BNO4 (±1 kJ/mol)

isomer,enthalpy above the lowest of these (kJ/mol)
O=C(/C=C\[C@@H](O)c1ccncc1)B(O)O,2.1
O=C(/C=C/[C@@H](O)c1ccncc1)B(O)O,0.0

C20H18N4 (±1.4 kJ/mol)

isomer,enthalpy above the lowest of these (kJ/mol)
C#C[C@@H]1CCCN(C#Cc2cnccc2/C=N\c2ccccn2)C1,28.2
C#C[C@@H]1CCCN(C#Cc2cnccc2/C=N/c2ccccn2)C1,0.0